Bond lengths and angles (computed, isolated molecules, atoms numbered as in the SMILES, hydrogens last)

**O=[N+]([O-])c1ccc(-c2ncccc2O)cc1**

| bond | length (Å) |
| --- | --- |
| O1=N2 | 1.222 |
| N2-O3 | 1.222 |
| N2-C4 | 1.469 |
| C4:C5 | 1.384 |
| C5:C6 | 1.390 |
| C6:C7 | 1.399 |
| C7-C8 | 1.482 |
| C8:N9 | 1.340 |
| N9:C10 | 1.330 |
| C10:C11 | 1.391 |
| C11:C12 | 1.383 |
| C12:C13 | 1.389 |
| C13-O14 | 1.359 |
| C7:C15 | 1.398 |
| C15:C16 | 1.386 |
| C16:C4 | 1.388 |
| C13:C8 | 1.401 |

| angle | value (degrees) |
| --- | --- |
| O1-N2-O3 | 124.9 |
| O1-N2-C4 | 117.6 |
| O3-N2-C4 | 117.6 |
| N2-C4-C5 | 118.7 |
| N2-C4-C16 | 118.9 |
| C5-C4-C16 | 122.4 |
| C4-C5-C6 | 118.4 |
| C5-C6-C7 | 120.7 |
| C6-C7-C8 | 121.5 |
| C6-C7-C15 | 119.2 |
| C8-C7-C15 | 119.2 |
| C7-C8-N9 | 116.2 |
| C7-C8-C13 | 122.0 |
| N9-C8-C13 | 121.8 |

**O=[N+]([O-])c1ccc(-c2ncccc2[SiH3])cc1**

| bond | length (Å) |
| --- | --- |
| O1=N2 | 1.222 |
| N2-O3 | 1.222 |
| N2-C4 | 1.468 |
| C4:C5 | 1.384 |
| C5:C6 | 1.389 |
| C6:C7 | 1.395 |
| C7-C8 | 1.483 |
| C8:N9 | 1.340 |
| N9:C10 | 1.332 |
| C10:C11 | 1.388 |
| C11:C12 | 1.386 |
| C12:C13 | 1.399 |
| C13-Si14 | 1.874 |
| C7:C15 | 1.397 |
| C15:C16 | 1.386 |
| C16:C4 | 1.388 |
| C13:C8 | 1.409 |

| angle | value (degrees) |
| --- | --- |
| O1-N2-O3 | 124.8 |
| O1-N2-C4 | 117.6 |
| O3-N2-C4 | 117.6 |
| N2-C4-C5 | 118.8 |
| N2-C4-C16 | 118.9 |
| C5-C4-C16 | 122.4 |
| C4-C5-C6 | 118.4 |
| C5-C6-C7 | 120.8 |
| C6-C7-C8 | 121.1 |
| C6-C7-C15 | 119.4 |
| C8-C7-C15 | 119.5 |
| C7-C8-N9 | 114.5 |
| C7-C8-C13 | 121.9 |
| N9-C8-C13 | 123.5 |

**O=[N+]([O-])c1cccnc1-c1ccc(Cl)cc1**

| bond | length (Å) |
| --- | --- |
| O1=N2 | 1.224 |
| N2-O3 | 1.219 |
| N2-C4 | 1.465 |
| C4:C5 | 1.383 |
| C5:C6 | 1.384 |
| C6:C7 | 1.390 |
| C7:N8 | 1.332 |
| N8:C9 | 1.340 |
| C9-C10 | 1.478 |
| C10:C11 | 1.395 |
| C11:C12 | 1.388 |
| C12:C13 | 1.388 |
| C13-Cl14 | 1.729 |
| C13:C15 | 1.389 |
| C15:C16 | 1.387 |
| C9:C4 | 1.398 |
| C16:C10 | 1.395 |

| angle | value (degrees) |
| --- | --- |
| O1-N2-O3 | 125.6 |
| O1-N2-C4 | 116.9 |
| O3-N2-C4 | 117.5 |
| N2-C4-C5 | 116.7 |
| N2-C4-C9 | 121.8 |
| C5-C4-C9 | 121.5 |
| C4-C5-C6 | 117.8 |
| C5-C6-C7 | 117.9 |
| C6-C7-N8 | 123.9 |
| C7-N8-C9 | 119.2 |
| N8-C9-C10 | 116.3 |
| N8-C9-C4 | 119.6 |
| C10-C9-C4 | 124.1 |
| C9-C10-C11 | 121.6 |

**O=[N+]([O-])c1cccnc1-c1ccccc1**

| bond | length (Å) |
| --- | --- |
| O1=N2 | 1.219 |
| N2-O3 | 1.225 |
| N2-C4 | 1.465 |
| C4:C5 | 1.383 |
| C5:C6 | 1.384 |
| C6:C7 | 1.390 |
| C7:N8 | 1.332 |
| N8:C9 | 1.340 |
| C9-C10 | 1.478 |
| C10:C11 | 1.395 |
| C11:C12 | 1.388 |
| C12:C13 | 1.391 |
| C13:C14 | 1.391 |
| C14:C15 | 1.389 |
| C9:C4 | 1.399 |
| C15:C10 | 1.395 |

| angle | value (degrees) |
| --- | --- |
| O1-N2-O3 | 125.6 |
| O1-N2-C4 | 117.5 |
| O3-N2-C4 | 116.9 |
| N2-C4-C5 | 116.7 |
| N2-C4-C9 | 121.8 |
| C5-C4-C9 | 121.5 |
| C4-C5-C6 | 117.8 |
| C5-C6-C7 | 117.9 |
| C6-C7-N8 | 123.9 |
| C7-N8-C9 | 119.2 |
| N8-C9-C10 | 116.4 |
| N8-C9-C4 | 119.5 |
| C10-C9-C4 | 124.0 |
| C9-C10-C11 | 119.2 |

**O=[N+]([O-])c1cccnc1O**

| bond | length (Å) |
| --- | --- |
| O1=N2 | 1.216 |
| N2-O3 | 1.238 |
| N2-C4 | 1.451 |
| C4:C5 | 1.388 |
| C5:C6 | 1.380 |
| C6:C7 | 1.393 |
| C7:N8 | 1.328 |
| N8:C9 | 1.329 |
| C9-O10 | 1.325 |
| C9:C4 | 1.410 |

| angle | value (degrees) |
| --- | --- |
| O1-N2-O3 | 123.3 |
| O1-N2-C4 | 118.6 |
| O3-N2-C4 | 118.1 |
| N2-C4-C5 | 118.1 |
| N2-C4-C9 | 121.9 |
| C5-C4-C9 | 120.1 |
| C4-C5-C6 | 118.4 |
| C5-C6-C7 | 117.7 |
| C6-C7-N8 | 124.4 |
| C7-N8-C9 | 118.6 |
| N8-C9-O10 | 115.4 |
| N8-C9-C4 | 120.8 |
| O10-C9-C4 | 123.8 |

**O=[N+]([O-])c1ncccc1-c1ccccc1**

| bond | length (Å) |
| --- | --- |
| O1=N2 | 1.220 |
| N2-O3 | 1.219 |
| N2-C4 | 1.478 |
| C4:N5 | 1.315 |
| N5:C6 | 1.335 |
| C6:C7 | 1.388 |
| C7:C8 | 1.387 |
| C8:C9 | 1.395 |
| C9-C10 | 1.477 |
| C10:C11 | 1.396 |
| C11:C12 | 1.389 |
| C12:C13 | 1.390 |
| C13:C14 | 1.391 |
| C14:C15 | 1.389 |
| C9:C4 | 1.394 |
| C15:C10 | 1.396 |

| angle | value (degrees) |
| --- | --- |
| O1-N2-O3 | 126.3 |
| O1-N2-C4 | 116.5 |
| O3-N2-C4 | 117.2 |
| N2-C4-N5 | 113.6 |
| N2-C4-C9 | 119.2 |
| N5-C4-C9 | 127.2 |
| C4-N5-C6 | 116.6 |
| N5-C6-C7 | 122.7 |
| C6-C7-C8 | 118.8 |
| C7-C8-C9 | 120.1 |
| C8-C9-C10 | 121.4 |
| C8-C9-C4 | 114.6 |
| C10-C9-C4 | 123.9 |
| C9-C10-C11 | 121.1 |